## Reaction energies (calculated, isolated molecules, 298.15 K, ±0.5 to 1 kcal/mol)

| reaction | type | ΔH (kcal/mol) | Gibbs energy of reaction (kcal/mol) |
| --- | --- | --- | --- |
| CC(=O)Nc1cc2oc(OC(C)=O)cc2cc1[N+](=O)[O-] + O -> CC(=O)Nc1ccc2cc(OC(C)=O)oc2c1 + O[N+](=O)[O-] | reverse of the nitration of the aromatic ring with nitric acid | 30.6 | 28.6 |
| CC(=O)Oc1cc2ccc(NC(=O)CCl)cc2o1 + Cl -> CC(=O)Nc1ccc2cc(OC(C)=O)oc2c1 + ClCl | reverse of the chlorination of a saturated carbon | 27.2 | 25.8 |
| COC(=O)CN(C)C(=O)CC=O + O -> CN(CC(=O)O)C(=O)CC=O + CO | reverse of the esterification with methanol | 5.2 | 3.9 |
| CN(CC(=O)O)C(=O)CC(O)O -> CN(CC(=O)O)C(=O)CC=O + O | reverse of the hydration of the carbonyl group | 10.3 | -2.7 |
| COC(=O)C(Cl)C=C=O + Cl -> COC(=O)CC=C=O + ClCl | reverse of the chlorination of a saturated carbon | 26.2 | 25.5 |
| C=C=O + CCC(=O)OC -> COC(=O)CC=C=O + C | reverse of the exchange of groups with methane | 0.5 | 1.7 |
| CCC(C)O + N#N -> CCC(C)=[N+]=[N-] + O | reverse of the exchange of diazo nitrogen for water | 60.1 | 58.4 |
| CC(CCCl)=[N+]=[N-] + Cl -> CCC(C)=[N+]=[N-] + ClCl | reverse of the chlorination of a saturated carbon | 28.4 | 27.6 |